## Geometry, computed (isolated molecules, Å, at the energy minimum)

42
C15H23FN2O
C -1.5080 0.9471 -0.1251
H 3.3300 -1.8203 -0.7037
H 3.2992 0.8987 2.2784
H 1.5311 -0.1204 -0.8618
H 3.8785 0.4927 -0.5619
H 4.3056 -0.2226 1.6729
H 1.3374 1.9468 1.5894
H -3.0720 2.8371 -1.0318
H -1.4039 -4.1611 1.5717
C 2.5605 -1.7363 0.0643
H -1.5417 3.1356 -1.8820
H 0.4256 1.7527 -0.6979
N -2.0249 1.0920 -1.5028
H 2.8051 1.7087 0.0713
H 3.0073 -2.0119 1.0217
H -2.3091 1.3376 0.5119
C -0.2557 1.7856 0.1540
H -1.6652 0.5547 -3.4789
C -2.4728 -2.6773 0.4607
C -0.2742 -1.0206 0.9498
O -3.5611 -0.9268 -0.6700
H 0.5375 -2.6962 2.0103
C -1.1382 0.5569 -2.5262
H -3.3362 -3.2936 0.2562
F -0.3513 1.3748 2.4763
H 1.3807 -0.4669 2.1563
C -2.4684 -1.3655 -0.0018
H -3.2846 -0.1037 -1.1351
H -0.5346 2.8282 0.3041
C -1.3724 -0.5177 0.2425
H -2.9326 2.4841 -2.7589
H 1.7814 -2.4623 -0.1544
C 0.4956 1.2918 1.3668
C -1.3927 -3.1498 1.1899
N 3.9043 0.6881 1.4956
C 3.1649 0.6929 0.2392
H -0.8670 -0.4676 -2.2779
C 0.9371 -0.1527 1.2070
H -0.2212 1.1468 -2.6502
C 2.0106 -0.3144 0.1039
C -0.2999 -2.3281 1.4329
C -2.4047 2.4630 -1.8069

Structure: C[C@H](CN)[C@@H]1c2cccc(O)c2[C@H](N(C)C)C[C@H]1F

25
C7H15NO2
H -0.3929 -0.3415 2.6758
H -2.2891 -0.9546 0.3416
C 2.3592 0.6065 -0.0110
C -1.6280 -0.2691 0.8626
C 1.0668 0.8662 -2.1401
H -1.7874 1.6136 1.9956
H -0.2566 -1.3980 -1.0710
H 1.7922 1.3882 0.4936
C -2.2281 0.6341 1.8919
H 1.9729 1.2514 -2.6113
H 2.7297 -0.0864 0.7444
H 0.6086 -1.3846 0.4710
H 3.2193 1.0696 -0.4944
H 0.5609 1.7178 -1.6857
C 1.4813 -0.1069 -1.0319
H 2.0562 -0.9199 -1.4897
O -0.5879 0.2599 0.1097
O -2.0154 -1.6829 2.8307
C 0.2839 -0.7568 -0.3658
N 0.1988 0.3416 -3.1855
C -1.3895 -0.5507 2.3049
H 0.5846 -0.5041 -3.5848
H -2.3378 -1.4656 3.7075
H -3.2942 0.5660 2.0461
H -0.7074 0.1060 -2.8043

Structure: C[C@H](CN)CO[C@@H]1C[C@H]1O

36
C10H20BNO4
H 2.8493 -1.1648 -2.6875
C 0.6218 1.3777 1.5055
H 0.6025 -0.1659 -2.7277
O -1.0482 -1.5318 -1.0934
H -2.8617 -0.1493 0.4569
C -2.7437 2.4810 -0.0040
C 1.6709 -2.0436 -1.1493
O 1.0074 -1.6325 0.0424
H 3.0276 -0.4012 -1.1034
C 0.1367 0.1046 2.1932
B -0.2985 -1.2620 0.0255
H 3.4108 -2.6587 -0.0544
H -1.0194 2.6535 2.1051
H 0.9414 -2.4788 -1.8366
O -3.0451 3.5081 0.5450
H -4.2207 2.5774 -1.1450
H -1.3100 -1.4580 1.9253
O -3.4816 1.9689 -1.0201
H -0.1865 3.2057 0.6661
C -1.5761 1.5953 0.3294
C -0.9139 -0.6179 1.3402
C -0.5396 2.3135 1.1842
H 1.3466 1.8932 2.1371
H -0.3029 0.3659 3.1613
H 3.2630 -3.4020 -1.6557
H 0.9782 -0.5602 2.3851
H -2.5522 0.6386 1.9879
H -1.9539 -1.2333 -1.0081
H -1.1185 1.2896 -0.6170
C 2.3019 -0.8245 -1.8006
H 1.1314 1.1088 0.5763
N 1.2958 0.1953 -2.0846
H 1.7249 0.9969 -2.5259
C 2.7095 -3.0775 -0.7754
H 2.2325 -3.9458 -0.3264
C -2.0797 0.3337 1.0490

Structure: C[C@H](CN)OB(O)[C@H]1CCC[C@H](C(=O)O)C1

36
C10H20BNO4
C -0.5039 2.7256 3.0009
H -1.2247 -3.4342 -4.5688
O -0.5505 1.1899 1.2132
C 0.6516 -1.5546 -2.8124
B -0.4527 -0.0620 0.6781
C -2.6377 1.5391 2.3687
H -1.8877 3.4495 4.3298
H 0.0533 -2.3411 -0.8975
H -2.8999 2.3667 1.7093
H -1.3175 -1.0412 2.1540
H 2.6922 -1.6469 -3.4993
H -0.8591 0.6457 3.1949
C -0.1321 -1.4444 -1.4952
N -0.9747 3.0168 4.3518
H 0.0734 0.6847 -1.3004
H 3.6579 -0.3994 -1.5673
C -1.1296 1.4398 2.4901
H 0.5754 2.5845 3.0319
H -3.0593 0.6266 1.9488
C 0.2918 -0.2078 -0.7018
O -0.9989 -2.5918 -4.1553
C 2.5861 -0.3532 -1.7661
H -0.3564 3.6740 4.8045
H 2.1161 0.6689 0.0780
H -0.7105 3.5164 2.2716
C 2.1522 -1.5831 -2.5539
H 2.0564 -1.0859 0.1814
O -0.9168 -1.1906 1.2963
O 0.7850 -3.8314 -3.6186
H 0.3952 -0.6881 -3.4285
H -1.2017 -1.4173 -1.7069
H -3.0892 1.7022 3.3464
C 1.8117 -0.2315 -0.4588
H 2.4126 0.5444 -2.3676
H 2.3917 -2.4897 -1.9943
C 0.2003 -2.7805 -3.5568

Structure: C[C@H](CN)OB(O)[C@H]1CCC[C@@H](C(=O)O)C1

41
C10H23N5O3
H -2.0372 1.5048 -1.4788
H -0.7337 -2.6899 -1.1417
H -2.3012 0.3108 3.8666
H -0.4216 1.9936 -1.9824
O -1.5271 1.4072 0.8070
C -0.8010 -0.1397 -2.2259
H 1.4459 1.4630 -0.3761
H -0.2835 3.1123 2.4450
H 3.6603 -4.2913 -0.9101
C -0.4816 1.0043 -0.0535
N 1.5538 -0.4251 -1.7128
H 3.5592 -0.5185 -1.1971
H -3.1287 3.1428 3.1193
H -1.7299 -0.7109 -2.2385
C -0.1704 -0.4999 0.0422
H -2.5346 3.5354 1.6630
H 1.0219 -2.9557 -3.0702
C 2.6460 -1.0964 -1.0360
N 3.4769 -3.3471 -0.6212
H -3.3735 0.8964 2.5837
H 3.3933 -3.1553 0.3583
H -0.4748 -0.0347 -3.2581
H -1.0910 -1.0204 0.3143
C -1.2823 1.2445 2.2103
H 1.6874 -0.5177 -2.7135
H -1.0071 2.5060 3.9242
O 2.8387 -2.8052 -2.7144
C -1.1695 2.6260 2.8512
N -2.3111 3.5086 2.6503
C 0.2168 -0.9116 -1.3775
C 2.9517 -2.5012 -1.5355
N 0.1597 -2.3669 -1.4963
H 0.5852 -0.7194 0.7927
O 0.1019 -2.7125 -2.8841
N 0.7239 1.7535 0.2765
H 2.4634 -1.1061 0.0377
C -0.9929 1.2010 -1.5030
H 0.5484 2.7372 0.1013
C -2.4157 0.4190 2.7875
H -0.3293 0.7327 2.3549
H -2.4369 -0.5735 2.3407

Structure: C[C@H](CN)O[C@]1(N)CC[C@@](NO)(NCC(N)=O)C1